Geometry, computed (isolated molecules, Å, at the energy minimum):

COCC(O)(O)CCO, C5H12O4:

21
COCC(O)(O)CCO
C -0.018 2.344 2.342
O 0.495 1.340 1.490
C -0.465 0.890 0.553
C 0.228 -0.185 -0.269
O 1.336 0.374 -0.927
O 0.629 -1.228 0.601
C -0.685 -0.778 -1.323
C -0.046 -1.927 -2.093
O 0.012 -3.125 -1.344
H 0.775 2.620 3.031
H -0.877 1.972 2.906
H -0.323 3.222 1.767
H -1.333 0.468 1.066
H -0.784 1.711 -0.095
H 1.804 0.917 -0.285
H 1.052 -0.818 1.362
H -1.598 -1.136 -0.846
H -0.945 0.022 -2.017
H 0.947 -1.627 -2.437
H -0.653 -2.149 -2.969
H 0.448 -2.908 -0.515

Rotational constants (GHz): 3.925, 0.807, 0.785

COCC(O)(O)CCc1ccccc1, C11H16O3:

30
COCC(O)(O)CCc1ccccc1
C 1.638 -3.192 3.560
O 1.108 -1.931 3.214
C 0.888 -1.804 1.822
C 0.333 -0.404 1.610
O 1.280 0.537 2.058
O -0.885 -0.282 2.306
C 0.059 -0.124 0.148
C -0.500 1.279 -0.088
C -0.757 1.519 -1.550
C -1.950 1.099 -2.139
C -2.176 1.278 -3.499
C -1.208 1.885 -4.293
C -0.017 2.310 -3.717
C 0.205 2.125 -2.356
H 1.760 -3.208 4.638
H 2.609 -3.351 3.082
H 0.960 -3.995 3.259
H 0.166 -2.551 1.479
H 1.828 -1.923 1.274
H 1.608 0.222 2.907
H -0.745 -0.644 3.186
H 0.991 -0.246 -0.407
H -0.650 -0.868 -0.219
H 0.209 2.012 0.293
H -1.423 1.392 0.479
H -2.710 0.634 -1.523
H -3.108 0.949 -3.938
H -1.384 2.030 -5.350
H 0.738 2.789 -4.325
H 1.133 2.461 -1.910

Rotational constants (GHz): 2.014, 0.249, 0.245

COCC(O)(O)CO, C4H10O4:

18
COCC(O)(O)CO
C 2.712 0.163 -0.056
O 1.396 0.658 0.088
C 0.421 -0.311 -0.251
C -0.922 0.360 -0.027
O -1.028 0.755 1.322
O -1.073 1.444 -0.902
C -2.093 -0.567 -0.286
O -2.099 -1.656 0.610
H 2.898 -0.150 -1.086
H 2.882 -0.687 0.609
H 3.391 0.969 0.204
H 0.511 -1.196 0.384
H 0.519 -0.603 -1.301
H -0.169 1.099 1.589
H -0.249 1.941 -0.886
H -3.004 0.031 -0.212
H -2.024 -0.973 -1.293
H -2.069 -1.277 1.493

Rotational constants (GHz): 3.307, 1.293, 1.152

COCC(O)(O)COC(F)(F)F, C5H9F3O4:

21
COCC(O)(O)COC(F)(F)F
C 2.585 -0.972 1.777
O 2.104 -0.450 0.555
C 0.691 -0.462 0.493
C 0.344 0.150 -0.855
O 0.883 -0.633 -1.889
O 0.793 1.473 -0.908
C -1.143 0.163 -1.130
O -1.790 0.766 -0.003
C -3.103 0.964 -0.146
F -3.770 -0.172 -0.390
F -3.393 1.797 -1.150
F -3.569 1.485 0.975
H 2.252 -2.004 1.914
H 2.235 -0.371 2.619
H 3.669 -0.944 1.737
H 0.311 -1.487 0.549
H 0.260 0.133 1.300
H 1.796 -0.823 -1.649
H 1.668 1.495 -0.506
H -1.501 -0.856 -1.262
H -1.322 0.748 -2.030

Rotational constants (GHz): 1.730, 0.440, 0.405

COCC(O)(O)COc1ccccc1, C10H14O4:

28
COCC(O)(O)COc1ccccc1
C 0.606 -4.030 1.889
O 1.384 -2.882 1.622
C 0.706 -1.962 0.786
C 1.649 -0.779 0.638
O 2.845 -1.196 0.027
O 1.879 -0.197 1.890
C 1.102 0.292 -0.280
O -0.205 0.617 0.144
C -0.875 1.551 -0.585
C -2.180 1.820 -0.170
C -2.944 2.750 -0.853
C -2.420 3.425 -1.955
C -1.122 3.155 -2.358
C -0.339 2.220 -1.682
H 0.358 -4.554 0.963
H 1.198 -4.682 2.524
H -0.320 -3.761 2.403
H -0.232 -1.640 1.242
H 0.505 -2.408 -0.193
H 3.137 -1.987 0.491
H 1.980 -0.914 2.523
H 1.093 -0.092 -1.302
H 1.766 1.156 -0.222
H -2.569 1.292 0.689
H -3.953 2.953 -0.524
H -3.017 4.151 -2.486
H -0.700 3.674 -3.208
H 0.670 2.030 -2.012

Rotational constants (GHz): 1.644, 0.296, 0.270

COCC(O)(O)CS, C4H10O3S:

18
COCC(O)(O)CS
C 2.015 1.348 1.041
O 1.884 0.208 0.204
C 0.767 -0.599 0.506
C -0.451 -0.175 -0.310
O -0.075 0.004 -1.649
O -0.927 1.020 0.254
C -1.521 -1.258 -0.295
S -3.044 -0.736 -1.123
H 2.935 1.843 0.743
H 1.172 2.027 0.928
H 2.095 1.043 2.087
H 0.528 -0.563 1.572
H 1.032 -1.618 0.227
H 0.782 0.448 -1.623
H -1.752 1.226 -0.205
H -1.140 -2.164 -0.759
H -1.806 -1.474 0.733
H -2.492 -0.579 -2.331

Rotational constants (GHz): 4.304, 0.859, 0.840